One bond to hydrogen stretched or pressed, calculated positions (Å) and forces (meV/Å, ±9). Atoms in the order of the SMILES, hydrogens last

| molecule | bond | relaxed length (Å) | length (Å) | force on H, away from its neighbour (meV/Å) | energy above the relaxed shape (meV) |
| --- | --- | --- | --- | --- | --- |
| O=C(O)C(=O)CC(=O)C(=O)O | O3–H12 | 0.972 | 0.856 | 8405 | 425 |

O=C(O)C(=O)CC(=O)C(=O)O:

{"atoms": ["O", "C", "O", "C", "O", "C", "C", "O", "C", "O", "O", "H", "H", "H", "H"],
 "positions": [[1.417, 1.095, 0.547], [1.504, -0.074, 0.814], [2.227, -0.57, 1.801], [0.774, -1.138, -0.013], [0.937, -2.303, 0.253], [-0.03, -0.631, -1.182], [-0.8, 0.638, -0.922], [-0.983, 1.508, -1.736], [-1.468, 0.75, 0.453], [-1.36, -0.12, 1.275], [-2.166, 1.86, 0.618], [2.122, -1.419, 1.783], [-0.727, -1.419, -1.467], [0.641, -0.438, -2.02], [-2.072, 2.373, -0.202]],
 "forces": [[16.0, -61.0, 28.0], [-97.0, 292.0, -168.0], [928.0, 8136.0, 70.0], [34.0, -51.0, 51.0], [-11.0, 20.0, -28.0], [28.0, 53.0, -12.0], [3.0, -59.0, 54.0], [-10.0, 51.0, -49.0], [-1.0, 9.0, -24.0], [1.0, -8.0, 19.0], [2.0, -2.0, 8.0], [-865.0, -8365.0, 47.0], [-9.0, -15.0, 1.0], [-13.0, -8.0, 11.0], [-2.0, 5.0, -9.0]]}